Effects of one substituent, computed (gas phase, 298.15 K, from a machine-learned potential, ±2 kJ/mol):

Bond dissociation enthalpy:

| substituent | molecule | product | bond dissociation enthalpy (kJ/mol) |
| --- | --- | --- | --- |
| fluoro | O=C(CC1CC1)NCF | O=[C]CC1CC1 + [NH]CF | 394 |
| methyl | CCNC(=O)CC1CC1 | CC[NH] + O=[C]CC1CC1 | 406 |
| cyclopropyl | O=C(CC1CC1)NCC1CC1 | O=[C]CC1CC1 + [NH]CC1CC1 | 406 |
| tert-butyl | CC(C)(C)CNC(=O)CC1CC1 | CC(C)(C)C[NH] + O=[C]CC1CC1 | 407 |
| phenyl | O=C(CC1CC1)NCc1ccccc1 | O=[C]CC1CC1 + [NH]Cc1ccccc1 | 407 |
| amino | NCNC(=O)CC1CC1 | [NH]CN + O=[C]CC1CC1 | 407 |
| isopropyl | CC(C)CNC(=O)CC1CC1 | CC(C)C[NH] + O=[C]CC1CC1 | 407 |
| vinyl | C=CCNC(=O)CC1CC1 | C=CC[NH] + O=[C]CC1CC1 | 407 |
| mercapto | O=C(CC1CC1)NCS | O=[C]CC1CC1 + [NH]CS | 407 |
| bromo | O=C(CC1CC1)NCBr | O=[C]CC1CC1 + [NH]CBr | 407 |
| formyl | O=CCNC(=O)CC1CC1 | [NH]CC=O + O=[C]CC1CC1 | 407 |
| cyano | N#CCNC(=O)CC1CC1 | N#CC[NH] + O=[C]CC1CC1 | 408 |
| aminomethyl | NCCNC(=O)CC1CC1 | [NH]CCN + O=[C]CC1CC1 | 408 |
| methoxycarbonyl | COC(=O)CNC(=O)CC1CC1 | COC(=O)C[NH] + O=[C]CC1CC1 | 409 |
| 4-aminophenyl | Nc1ccc(CNC(=O)CC2CC2)cc1 | [NH]Cc1ccc(N)cc1 + O=[C]CC1CC1 | 411 |
| trifluoromethyl | O=C(CC1CC1)NCC(F)(F)F | O=[C]CC1CC1 + [NH]CC(F)(F)F | 411 |
| 2-furyl | O=C(CC1CC1)NCc1ccco1 | O=[C]CC1CC1 + [NH]Cc1ccco1 | 411 |
| benzyl | O=C(CC1CC1)NCCc1ccccc1 | O=[C]CC1CC1 + [NH]CCc1ccccc1 | 412 |
| acetoxy | CC(=O)OCNC(=O)CC1CC1 | CC(=O)OC[NH] + O=[C]CC1CC1 | 413 |
| methylsulfonyl | CS(=O)(=O)CNC(=O)CC1CC1 | CS(=O)(=O)C[NH] + O=[C]CC1CC1 | 415 |

Deprotonation enthalpy:

| substituent | molecule | product | deprotonation enthalpy (kJ/mol) |
| --- | --- | --- | --- |
| nitro | COC(N)C(=O)NC[N+](=O)[O-] | COC(N)C(=O)N[CH-][N+](=O)[O-] | 1438 |
| formyl | COC(N)C(=O)NCC=O | COC(N)C(=O)N[CH-]C=O | 1457 |
| acetyl | COC(N)C(=O)NCC(C)=O | COC(N)C(=O)N[CH-]C(C)=O | 1476 |
| carboxy | COC(N)C(=O)NCC(=O)O | COC(N)C(=O)N[CH-]C(=O)O | 1494 |
| methoxycarbonyl | COC(=O)CNC(=O)C(N)OC | COC(=O)[CH-]NC(=O)C(N)OC | 1496 |
| methylsulfonyl | COC(N)C(=O)NCS(C)(=O)=O | COC(N)C(=O)N[CH-]S(C)(=O)=O | 1506 |
| cyano | COC(N)C(=O)NCC#N | COC(N)C(=O)N[CH-]C#N | 1508 |
| carbamoyl | COC(N)C(=O)NCC(N)=O | COC(N)C(=O)N[CH-]C(N)=O | 1511 |

| substituent | molecule | product | deprotonation enthalpy (kJ/mol) |
| --- | --- | --- | --- |
| 4-(trifluoromethyl)phenyl | O=C(O)COC(=S)Cc1ccc(C(F)(F)F)cc1 | O=C(O)[CH-]OC(=S)Cc1ccc(C(F)(F)F)cc1 | 1457 |
| mercapto | O=C(O)COC(=S)CS | O=C(O)[CH-]OC(=S)CS | 1468 |
| dimethylphosphino | CP(C)CC(=S)OCC(=O)O | CP(C)CC(=S)O[CH-]C(=O)O | 1478 |
| ethyl | CCCC(=S)OCC(=O)O | CCCC(=S)O[CH-]C(=O)O | 1485 |
| H | CC(=S)OCC(=O)O | CC(=S)O[CH-]C(=O)O | 1488 |
| methoxymethyl | COCCC(=S)OCC(=O)O | COCCC(=S)O[CH-]C(=O)O | 1488 |
| tert-butyl | CC(C)(C)CC(=S)OCC(=O)O | CC(C)(C)CC(=S)O[CH-]C(=O)O | 1491 |